# Computed enthalpies of isomers of C7H11F3O (isolated molecules, 298.15 K, ±0.2 kcal/mol)

isomer,enthalpy above the lowest of these (kcal/mol)
C[C@H]1CCC[C@H]1OC(F)(F)F,0.0
C[C@H]1CCC[C@@H]1OC(F)(F)F,0.0